Torsional energies, calculated (gas phase, the rest relaxed at each angle, atoms numbered as in the SMILES, hydrogens last, ±0.4 kJ/mol)

Fc1ccc([C@@H]2C=CCCC2)cc1

| C4-C5-C6-C7 angle (degrees) | energy (kJ/mol) |
| --- | --- |
| -165 | 2.9 |
| -150 | 0.6 |
| -135 | 0.0 |
| -120 | 0.9 |
| -105 | 3.1 |
| -90 | 5.7 |
| -75 | 7.1 |
| -60 | 7.8 |
| -45 | 10.7 |
| -30 | 14.2 |
| -15 | 13.1 |
| 0 | 8.1 |
| 15 | 3.6 |
| 30 | 0.9 |
| 45 | 0.0 |
| 60 | 0.9 |
| 75 | 3.5 |
| 90 | 6.1 |
| 105 | 7.1 |
| 120 | 7.8 |
| 135 | 10.1 |
| 150 | 13.8 |
| 165 | 13.5 |
| 180 | 7.8 |

C=CC[C@@H]1CCC(=O)N1

| C1-C2-C3-C4 angle (degrees) | energy (kJ/mol) |
| --- | --- |
| -165 | 8.5 |
| -150 | 5.4 |
| -135 | 2.4 |
| -120 | 0.8 |
| -105 | 1.0 |
| -90 | 2.8 |
| -75 | 5.6 |
| -60 | 8.0 |
| -45 | 8.6 |
| -30 | 7.0 |
| -15 | 5.1 |
| 0 | 5.0 |
| 15 | 7.3 |
| 30 | 10.9 |
| 45 | 13.1 |
| 60 | 11.5 |
| 75 | 7.7 |
| 90 | 3.6 |
| 105 | 0.8 |
| 120 | 0.0 |
| 135 | 1.3 |
| 150 | 4.2 |
| 165 | 7.7 |
| 180 | 9.6 |

C=CC1=CC(=O)OC1=O

| C1-C2-C3-C4 angle (degrees) | energy (kJ/mol) |
| --- | --- |
| -165 | 1.3 |
| -150 | 5.0 |
| -135 | 11.0 |
| -120 | 18.1 |
| -105 | 23.5 |
| -90 | 23.5 |
| -75 | 19.6 |
| -60 | 14.4 |
| -45 | 9.9 |
| -30 | 7.0 |
| -15 | 5.6 |
| 0 | 5.3 |
| 15 | 5.6 |
| 30 | 7.0 |
| 45 | 9.9 |
| 60 | 14.4 |
| 75 | 19.6 |
| 90 | 23.5 |
| 105 | 23.5 |
| 120 | 18.1 |
| 135 | 11.0 |
| 150 | 5.0 |
| 165 | 1.3 |
| 180 | 0.0 |

FC(F)/C=C/P

| F1-C2-C4-C5 angle (degrees) | energy (kJ/mol) |
| --- | --- |
| -165 | 6.9 |
| -150 | 3.6 |
| -135 | 0.9 |
| -120 | 0.0 |
| -105 | 1.1 |
| -90 | 3.9 |
| -75 | 7.2 |
| -60 | 8.8 |
| -45 | 7.5 |
| -30 | 4.7 |
| -15 | 2.6 |
| 0 | 2.3 |
| 15 | 2.6 |
| 30 | 4.7 |
| 45 | 7.5 |
| 60 | 8.8 |
| 75 | 7.2 |
| 90 | 3.9 |
| 105 | 1.1 |
| 120 | 0.0 |
| 135 | 0.9 |
| 150 | 3.6 |
| 165 | 6.9 |
| 180 | 8.7 |

CC(C)(C)c1cc(C2CCC2)[nH]n1

| C6-C7-C8-C9 angle (degrees) | energy (kJ/mol) |
| --- | --- |
| -165 | 1.9 |
| -150 | 1.2 |
| -135 | 0.7 |
| -120 | 0.7 |
| -105 | 0.7 |
| -90 | 0.4 |
| -75 | 0.2 |
| -60 | 0.0 |
| -45 | 0.0 |
| -30 | 0.1 |
| -15 | 0.4 |
| 0 | 0.8 |
| 15 | 0.4 |
| 30 | 0.1 |
| 45 | 0.0 |
| 60 | 0.0 |
| 75 | 0.2 |
| 90 | 0.4 |
| 105 | 0.7 |
| 120 | 0.7 |
| 135 | 0.7 |
| 150 | 1.2 |
| 165 | 1.9 |
| 180 | 2.4 |

O=C(C1CC1)C(F)(F)F

| O1-C2-C6-F7 angle (degrees) | energy (kJ/mol) |
| --- | --- |
| -165 | 4.4 |
| -150 | 2.5 |
| -135 | 0.7 |
| -120 | 0.0 |
| -105 | 0.8 |
| -90 | 2.7 |
| -75 | 4.5 |
| -60 | 5.2 |
| -45 | 4.5 |
| -30 | 2.7 |
| -15 | 0.8 |
| 0 | 0.0 |
| 15 | 0.8 |
| 30 | 2.7 |
| 45 | 4.5 |
| 60 | 5.2 |
| 75 | 4.5 |
| 90 | 2.7 |
| 105 | 0.8 |
| 120 | 0.0 |
| 135 | 0.7 |
| 150 | 2.5 |
| 165 | 4.4 |
| 180 | 5.2 |